**Tautomers (computed, isolated molecules, 298.15 K, from a machine-learned potential, ±0.03 eV)**

tautomer A,tautomer B,ΔH (A to B) (eV),ΔG (A to B) (eV)
C=C(O)c1ccc2c(CC)c[nH]c2c1,CCc1c[nH]c2cc(C(C)=O)ccc12,-0.573,-0.586
CCC1=c2ccc(=C(C)O)cc2N=C1,CCc1c[nH]c2cc(C(C)=O)ccc12,-1.341,-1.323
CCC1=C2C=CC(C(C)=O)C=C2N=C1,CCc1c[nH]c2cc(C(C)=O)ccc12,-1.488,-1.468
C=C(O)c1ccc2c(c1)N=CC2CC,CCc1c[nH]c2cc(C(C)=O)ccc12,-1.038,-1.064
CCC1=C2C=CC(C(N)=O)C=C2N=C1,CCc1c[nH]c2cc(C(N)=O)ccc12,-1.421,-1.397
CCC1=C2C=CC(C(=N)O)C=C2N=C1,CCc1c[nH]c2cc(C(N)=O)ccc12,-1.957,-1.950
CCC1C=Nc2cc(C(=N)O)ccc21,CCc1c[nH]c2cc(C(N)=O)ccc12,-0.982,-1.000
CCC1=c2ccc(=C(N)O)cc2N=C1,CCc1c[nH]c2cc(C(N)=O)ccc12,-1.608,-1.593
CCc1c[nH]c2c1=CCC(=S)C=2,CCc1c[nH]c2cc(S)ccc12,-1.147,-1.159
CCC1=CN=C2C=C(S)C=CC12,CCc1c[nH]c2cc(S)ccc12,-1.624,-1.644
CCC1=CN=C2CC(=S)CC=C12,CCc1c[nH]c2cc(S)ccc12,-1.622,-1.644
CCC1=CN=C2CC(S)=CC=C12,CCc1c[nH]c2cc(S)ccc12,-1.376,-1.353